# Computed conformers (isolated molecules, atoms numbered as in the SMILES, hydrogens last, ±0.1 kcal/mol)

## Nc1ccc(NCC2(S(N)(=O)=O)CCCCC2)cc1

conformer: shape, energy above the lowest (kcal/mol)
1: H20-N1-C2-C3 28°; C4-C5-N6-C7 18°; C5-N6-C7-C8 179°; N6-C7-C8-S9 -71°; C7-C8-S9-N10 -58°; C7 on C8 axial; S9 on C8 equatorial; hydrogen bond N6-H···O11 2.08 Å, 0.00
2: H20-N1-C2-C3 27°; C4-C5-N6-C7 -14°; C5-N6-C7-C8 177°; N6-C7-C8-S9 74°; C7-C8-S9-N10 179°; C7 on C8 axial; S9 on C8 equatorial; hydrogen bond N6-H···O12 2.15 Å, 0.23
3: H20-N1-C2-C3 30°; C4-C5-N6-C7 161°; C5-N6-C7-C8 177°; N6-C7-C8-S9 -72°; C7-C8-S9-N10 66°; C7 on C8 axial; S9 on C8 equatorial, 1.14
4: H20-N1-C2-C3 30°; C4-C5-N6-C7 -165°; C5-N6-C7-C8 179°; N6-C7-C8-S9 -68°; C7-C8-S9-N10 -56°; C7 on C8 equatorial; S9 on C8 axial; hydrogen bond N6-H···O11 2.05 Å, 1.90
5: H20-N1-C2-C3 -28°; C4-C5-N6-C7 140°; C5-N6-C7-C8 -84°; N6-C7-C8-S9 -70°; C7-C8-S9-N10 -60°; C7 on C8 equatorial; S9 on C8 axial; hydrogen bond N6-H···O12 2.10 Å, 2.29

## Nc1ccc(NO)c(C[C@H]2CCS[C@H](C(=O)O)S2)c1S(N)(=O)=O

1: H24-N1-C2-C3 9°; C4-C5-N6-O7 -13°; C5-N6-O7-H29 125°; C5-C8-C9-C10 -93°; C8-C9-C10-C11 -12°; C9 on C10 equatorial; C15 on C14 axial; hydrogen bond N1-H···O22 2.07 Å, 0.00
2: H24-N1-C2-C3 17°; C4-C5-N6-O7 53°; C5-N6-O7-H29 96°; C5-C8-C9-C10 103°; C8-C9-C10-C11 163°; hydrogen bond N1-H···O22 1.95 Å; hydrogen bond N21-H···O16 2.06 Å, 1.74
3: H24-N1-C2-C3 -150°; C4-C5-N6-O7 -88°; C5-N6-O7-H29 -135°; C5-C8-C9-C10 -112°; C8-C9-C10-C11 53°; hydrogen bond N1-H···O22 1.89 Å; hydrogen bond N21-H···O16 2.00 Å, 3.67
4: H24-N1-C2-C3 167°; C4-C5-N6-O7 -55°; C5-N6-O7-H29 -75°; C5-C8-C9-C10 -62°; C8-C9-C10-C11 -152°; C9 on C10 equatorial; C15 on C14 axial; hydrogen bond N1-H···O23 1.85 Å, 4.26
5: H24-N1-C2-C3 22°; C4-C5-N6-O7 102°; C5-N6-O7-H29 135°; C5-C8-C9-C10 -66°; C8-C9-C10-C11 -174°; C9 on C10 equatorial; C15 on C14 axial, 9.00

## Nc1ccc(NS(=O)(=O)[C@H]2c3nnsc3C[C@H]2S(N)(=O)=O)cc1N

1: H25-N1-C2-C3 14°; C4-C5-N6-S7 -143°; C5-N6-S7-O8 -52°; N6-S7-C10-C11 -66°; C16-C17-S18-N19 179°; hydrogen bond N6-H···O21 2.01 Å; hydrogen bond N19-H···O9 2.03 Å, 0.00
2: H25-N1-C2-C3 14°; C4-C5-N6-S7 -114°; C5-N6-S7-O8 -53°; N6-S7-C10-C11 68°; C16-C17-S18-N19 61°; hydrogen bond N19-H···O8 2.13 Å, 3.11
3: H25-N1-C2-C3 -135°; C4-C5-N6-S7 -145°; C5-N6-S7-O8 -49°; N6-S7-C10-C11 -64°; C16-C17-S18-N19 -58°; hydrogen bond N6-H···O20 2.10 Å, 5.30
4: H25-N1-C2-C3 -175°; C4-C5-N6-S7 69°; C5-N6-S7-O8 -51°; N6-S7-C10-C11 66°; C16-C17-S18-N19 175°; hydrogen bond N19-H···O8 2.07 Å, 6.59
5: H25-N1-C2-C3 138°; C4-C5-N6-S7 102°; C5-N6-S7-O8 50°; N6-S7-C10-C11 72°; C16-C17-S18-N19 60°; hydrogen bond N19-H···O8 2.12 Å, 8.00

## Nc1ccc(NS(=O)(=O)c2cnon2)cc1

1: H17-N1-C2-C3 26°; C4-C5-N6-S7 -74°; C5-N6-S7-O8 -173°; N6-S7-C10-C11 129°, 0.00
2: H17-N1-C2-C3 -157°; C4-C5-N6-S7 108°; C5-N6-S7-O8 -174°; N6-S7-C10-C11 138°, 0.01
3: H17-N1-C2-C3 26°; C4-C5-N6-S7 74°; C5-N6-S7-O8 174°; N6-S7-C10-C11 -135°, 0.04
4: H17-N1-C2-C3 -26°; C4-C5-N6-S7 -107°; C5-N6-S7-O8 -53°; N6-S7-C10-C11 -127°, 0.05
5: H17-N1-C2-C3 156°; C4-C5-N6-S7 -71°; C5-N6-S7-O8 -173°; N6-S7-C10-C11 -100°, 1.47